Calculated bond strengths of C#Cc1coc(C(C)C)n1 (isolated molecules, 298.15 K, from a machine-learned potential, ±2 kJ/mol):

bond	radicals formed	bond dissociation enthalpy (kJ/mol)
C-C	[C]#C + CC(C)c1n[c]co1	605
C-H	[C]#Cc1coc(C(C)C)n1 + [H] (hydrogen atom)	543
C-H	C#Cc1[c]oc(C(C)C)n1 + [H] (hydrogen atom)	509
C-C	C#Cc1co[c]n1 + C[CH]C (isopropyl radical)	467
C-H	C#Cc1coc(C([CH2])C)n1 + [H] (hydrogen atom)	430
C-H	C#Cc1coc([C](C)C)n1 + [H] (hydrogen atom)	353
C-C	C#Cc1coc([CH]C)n1 + [CH3] (methyl radical)	320